**Enthalpies of isomers of C12H19NO2 (calculated, gas phase, 298.15 K, machine-learned potential, ±0.2 kcal/mol)**

isomer                                   relative enthalpy (kcal/mol)
CC(C)(C)[C@@H]1C(=O)NC(=O)[C@@H]1C1CCC1  5.4
CC(C)(C)[C@@H]1C(=O)NC(=O)[C@H]1C1CCC1   0.0